# Electron affinities of radicals, calculated (gas phase, 298.15 K, ±0.02 eV)

| radical | anion | electron affinity (eV) |
| --- | --- | --- |
| O=C1[CH]C(S)C(=O)N1 | O=C1[CH-]C(S)C(=O)N1 | 2.536 |
| O=C1C[C](S)C(=O)N1 | O=C1C[C-](S)C(=O)N1 | 2.108 |
| O=C1CC([S])C(=O)N1 | O=C1CC([S-])C(=O)N1 | 2.870 |
| [CH2]S(=O)(=O)c1cncc(Cl)c1 | [CH2-]S(=O)(=O)c1cncc(Cl)c1 | 2.785 |
| [O]C1CCC1c1ccco1 | [O-]C1CCC1c1ccco1 | 2.220 |
| COC[C](C)C(=O)NCC(C)(C)C | COC[C-](C)C(=O)NCC(C)(C)C | 1.505 |
| COCC(C)C(=O)[N]CC(C)(C)C | COCC(C)C(=O)[N-]CC(C)(C)C | 2.814 |
| [O]CC1OCOO1 | [O-]CC1OCOO1 | 2.247 |
| [CH2]C(=O)Cc1ccn[nH]1 | [CH2-]C(=O)Cc1ccn[nH]1 | 2.530 |
| CC(=O)[CH]c1ccn[nH]1 | CC(=O)[CH-]c1ccn[nH]1 | 2.260 |
| CC(=O)CC1=CC=N[N]1 | CC(=O)Cc1ccn[n-]1 | 3.205 |